## Tautomers (computed, isolated molecules, 298.15 K, ±0.5 kcal/mol)

tautomer A: tautomer B; ΔH (A to B) (kcal/mol); ΔG (A to B) (kcal/mol); B at equilibrium (%)
- CC(=O)c1cc(C(N)=O)cc(-c2ccccc2)c1: C=C(O)c1cc(C(=N)O)cc(-c2ccccc2)c1; 23.8; 24.5; <1
- CC(=O)c1cc(C(N)=O)cc(-c2ccccc2)c1: CC(=O)c1cc(C(=N)O)cc(-c2ccccc2)c1; 11.8; 12.2; <1
- CC(=O)c1cc(C(N)=O)cc(-c2ccccc2)c1: C=C(O)c1cc(C(N)=O)cc(-c2ccccc2)c1; 12.3; 12.7; <1
- CC(C)(C)C(C[SiH3])=NO: CC(C)(C)C(C[SiH3])N=O; 19.9; 19.2; <1
- CC(=O)OCC=CCN(C)C: C=C(O)OCC=CCN(C)C; 26.1; 26.7; <1
- NCC(N)C(=O)NC[N+](=O)[O-]: NCC(N)C(=O)NC=[N+]([O-])O; 14.4; 13.5; <1
- NCC(N)C(=O)NC[N+](=O)[O-]: NCC(N)C(O)=NC=[N+]([O-])O; 22.3; 22.3; <1
- NCC(N)C(=O)NC[N+](=O)[O-]: N=CC(N)C(O)NC=[N+]([O-])O; 32.5; 32.0; <1
- NCC(N)C(=O)NC[N+](=O)[O-]: NCC(N)=C(O)NC=[N+]([O-])O; 35.1; 34.7; <1
- C#CCC1CCC(C2CCC2)C1=O: C#CCC1CCC(C2CCC2)=C1O; 11.0; 10.8; <1
- C#CCC1CCC(C2CCC2)C1=O: C#CCC1=C(O)C(C2CCC2)CC1; 9.4; 9.3; <1
- CCCC=CC(=O)CC(N)=O: CCC=CCC(O)=CC(=N)O; 15.5; 16.6; <1
- CCCC=CC(=O)CC(N)=O: CCCC=CC(O)=CC(N)=O; -2.0; -1.8; 96
- CCCC=CC(=O)CC(N)=O: CCC=CC=C(O)CC(N)=O; 6.1; 6.1; <1
- CCCC=CC(=O)CC(N)=O: CCC=CC=C(O)C=C(N)O; 24.0; 23.9; <1